# Bond lengths and angles, calculated (gas phase, atoms numbered as in the SMILES, hydrogens last)

## FC(F)[C@H]1CCC[C@H]2SCCCNC[C@@H]21

bond,length (Å)
F1-C2,1.362
C2-F3,1.365
C2-C4,1.516
C4-C5,1.529
C5-C6,1.518
C6-C7,1.520
C7-C8,1.527
C8-S9,1.828
S9-C10,1.819
C10-C11,1.525
C11-C12,1.524
C12-N13,1.463
N13-C14,1.451
C14-C15,1.542
C15-C4,1.548
C15-C8,1.537
C2-H16,1.086
C4-H17,1.097
C5-H18,1.088
C5-H19,1.093
C6-H20,1.091
C6-H21,1.094
C7-H22,1.090
C7-H23,1.095
C8-H24,1.096
C10-H25,1.090
C10-H26,1.089
C11-H27,1.094
C11-H28,1.094
C12-H29,1.093
C12-H30,1.094
N13-H31,1.009
C14-H32,1.094
C14-H33,1.090
C15-H34,1.094

angle,value (degrees)
F1-C2-F3,106.8
F1-C2-C4,110.2
F3-C2-C4,110.3
C2-C4-C5,109.7
C2-C4-C15,112.2
C5-C4-C15,112.1
C4-C5-C6,110.8
C5-C6-C7,110.5
C6-C7-C8,111.7
C7-C8-S9,108.8
C7-C8-C15,112.0
S9-C8-C15,116.4
C8-S9-C10,103.4
S9-C10-C11,114.9

## FC(F)[C@H]1CCC[C@@H]2SCCCNC[C@H]21

bond,length (Å)
F1-C2,1.370
C2-F3,1.362
C2-C4,1.516
C4-C5,1.530
C5-C6,1.523
C6-C7,1.524
C7-C8,1.528
C8-S9,1.821
S9-C10,1.818
C10-C11,1.528
C11-C12,1.527
C12-N13,1.455
N13-C14,1.461
C14-C15,1.532
C15-C4,1.544
C15-C8,1.536
C2-H16,1.088
C4-H17,1.094
C5-H18,1.093
C5-H19,1.088
C6-H20,1.090
C6-H21,1.094
C7-H22,1.095
C7-H23,1.090
C8-H24,1.090
C10-H25,1.090
C10-H26,1.090
C11-H27,1.092
C11-H28,1.091
C12-H29,1.092
C12-H30,1.099
N13-H31,1.008
C14-H32,1.095
C14-H33,1.088
C15-H34,1.096

angle,value (degrees)
F1-C2-F3,105.6
F1-C2-C4,109.8
F3-C2-C4,110.8
C2-C4-C5,111.4
C2-C4-C15,113.4
C5-C4-C15,109.9
C4-C5-C6,111.9
C5-C6-C7,110.8
C6-C7-C8,111.4
C7-C8-S9,107.3
C7-C8-C15,111.4
S9-C8-C15,113.0
C8-S9-C10,105.1
S9-C10-C11,116.6

## FC(F)[C@H]1CCC[C@@H]2SCCCNC[C@@H]21

bond,length (Å)
F1-C2,1.362
C2-F3,1.365
C2-C4,1.511
C4-C5,1.529
C5-C6,1.523
C6-C7,1.522
C7-C8,1.526
C8-S9,1.827
S9-C10,1.813
C10-C11,1.527
C11-C12,1.530
C12-N13,1.467
N13-C14,1.462
C14-C15,1.532
C15-C4,1.536
C15-C8,1.532
C2-H16,1.088
C4-H17,1.097
C5-H18,1.093
C5-H19,1.089
C6-H20,1.090
C6-H21,1.094
C7-H22,1.095
C7-H23,1.090
C8-H24,1.087
C10-H25,1.091
C10-H26,1.090
C11-H27,1.090
C11-H28,1.093
C12-H29,1.097
C12-H30,1.090
N13-H31,1.006
C14-H32,1.091
C14-H33,1.096
C15-H34,1.096

angle,value (degrees)
F1-C2-F3,106.6
F1-C2-C4,110.5
F3-C2-C4,110.7
C2-C4-C5,111.1
C2-C4-C15,111.6
C5-C4-C15,111.2
C4-C5-C6,110.9
C5-C6-C7,110.8
C6-C7-C8,111.6
C7-C8-S9,111.7
C7-C8-C15,111.3
S9-C8-C15,110.5
C8-S9-C10,101.9
S9-C10-C11,117.3

## C=Cc1cc(C#N)cc(C=O)c1

bond,length (Å)
C1=C2,1.336
C2-C3,1.469
C3:C4,1.401
C4:C5,1.391
C5-C6,1.435
C6#N7,1.158
C5:C8,1.398
C8:C9,1.387
C9-C10,1.482
C10=O11,1.208
C9:C12,1.395
C12:C3,1.393
C1-H13,1.079
C1-H14,1.081
C2-H15,1.083
C4-H16,1.080
C8-H17,1.082
C10-H18,1.104
C12-H19,1.082

angle,value (degrees)
C1-C2-C3,126.3
C2-C3-C4,122.5
C2-C3-C12,119.2
C4-C3-C12,118.3
C3-C4-C5,120.7
C4-C5-C6,119.7
C4-C5-C8,120.5
C6-C5-C8,119.8
C5-C6-N7,179.7
C5-C8-C9,119.0
C8-C9-C10,119.4
C8-C9-C12,120.4
C10-C9-C12,120.2
C9-C10-O11,123.8